Tautomeric equilibria (computed, isolated molecules, 298.15 K, ±2 kJ/mol):

tautomer A	tautomer B	ΔH (A to B) (kJ/mol)	ΔG (A to B) (kJ/mol)
COC(=O)C=CC=CCC#N	COC(O)=CC=CC=CC#N	72	74
COC(=O)C=CC=CCC#N	COC(=O)CC=CC=CC#N	0	0